Bond strengths (computed, isolated molecules, 298.15 K, ±0.5 kcal/mol)

**C#CCCOCC**

bond: radicals formed, bond dissociation enthalpy (kcal/mol)
C-C: C#C[CH2] + [CH2]OCC, 75.8
C-O: C#CCC[O] + ethyl radical ([CH2]C), 86.0
C-O: C#CC[CH2] + CC[O], 87.0
C-C: C#CCCO[CH2] + methyl radical ([CH3]), 87.7
C-H: C#C[CH]COCC + hydrogen atom ([H]), 90.3
C-H: C#CCCO[CH]C + hydrogen atom ([H]), 95.3
C-H: C#CC[CH]OCC + hydrogen atom ([H]), 96.0
C-H: C#CCCOC[CH2] + hydrogen atom ([H]), 102.6
C-C: [C]#C + [CH2]COCC, 125.9
C-H: [C]#CCCOCC + hydrogen atom ([H]), 133.3

**C#CCCOCC(=O)O**

C-C: C#C[CH2] + [CH2]OCC(=O)O, 77.1
C-O: C#CCC[O] + [CH2]C(=O)O, 79.3
C-C: C#CCCO[CH2] + O=[C]O, 87.2
C-O: C#CC[CH2] + [O]CC(=O)O, 87.9
C-H: C#CCCO[CH]C(=O)O + hydrogen atom ([H]), 88.2
C-H: C#C[CH]COCC(=O)O + hydrogen atom ([H]), 90.1
C-H: C#CC[CH]OCC(=O)O + hydrogen atom ([H]), 96.9
C-O: C#CCCOC[C]=O + hydroxyl radical ([OH]), 108.5
O-H: C#CCCOCC([O])=O + hydrogen atom ([H]), 110.7
C-C: [C]#C + [CH2]COCC(=O)O, 126.1
C-H: [C]#CCCOCC(=O)O + hydrogen atom ([H]), 133.4

**C#CCCOCC=O**

C-C: C#C[CH2] + [CH2]OCC=O, 76.1
C-O: C#CCC[O] + [CH2]C=O, 76.5
C-C: C#CCCO[CH2] + formyl radical ([CH]=O), 78.4
C-H: C#CCCO[CH]C=O + hydrogen atom ([H]), 83.9
C-O: C#CC[CH2] + [O]CC=O, 86.9
C-H: C#CCCOC[C]=O + hydrogen atom ([H]), 88.9
C-H: C#C[CH]COCC=O + hydrogen atom ([H]), 90.2
C-H: C#CC[CH]OCC=O + hydrogen atom ([H]), 96.7
C-C: [C]#C + [CH2]COCC=O, 125.6
C-H: [C]#CCCOCC=O + hydrogen atom ([H]), 133.5